Enthalpies of homolysis, calculated (isolated molecules, 298.15 K, some bonds left out, machine-learned potential, ±0.6 kcal/mol)

CC(=O)Oc1cc(C(C)=O)nc([N+](=O)[O-])n1

| bond | radicals formed | enthalpy of homolysis (kcal/mol) |
| --- | --- | --- |
| C-C | methyl radical ([CH3]) + CC(=O)c1cc(O[C]=O)nc([N+](=O)[O-])n1 | 94.4 |
| C-O | acetyl radical (C[C]=O) + CC(=O)c1cc([O])nc([N+](=O)[O-])n1 | 88.1 |
| C-O | CC([O])=O + CC(=O)c1c[c]nc([N+](=O)[O-])n1 | 99.7 |
| C-C | CC(=O)Oc1c[c]nc([N+](=O)[O-])n1 + acetyl radical (C[C]=O) | 94.5 |
| C-C | CC(=O)Oc1cc([C]=O)nc([N+](=O)[O-])n1 + methyl radical ([CH3]) | 91.1 |
| C-H | [CH2]C(=O)Oc1cc(C(C)=O)nc([N+](=O)[O-])n1 + hydrogen atom ([H]) | 98.3 |
| C-H | CC(=O)Oc1[c]c(C(C)=O)nc([N+](=O)[O-])n1 + hydrogen atom ([H]) | 117.2 |
| C-H | [CH2]C(=O)c1cc(OC(C)=O)nc([N+](=O)[O-])n1 + hydrogen atom ([H]) | 95.2 |
| C-N | CC(=O)Oc1cc(C(C)=O)n[c]n1 + O=[N+][O-] | 63.6 |

CC(=O)Oc1cc(C(F)(F)F)nc(C2CC2)n1

| bond | radicals formed | enthalpy of homolysis (kcal/mol) |
| --- | --- | --- |
| C-C | methyl radical ([CH3]) + O=[C]Oc1cc(C(F)(F)F)nc(C2CC2)n1 | 96.6 |
| C-O | acetyl radical (C[C]=O) + [O]c1cc(C(F)(F)F)nc(C2CC2)n1 | 86.7 |
| C-O | CC([O])=O + FC(F)(F)c1c[c]nc(C2CC2)n1 | 98.2 |
| C-C | CC(=O)Oc1c[c]nc(C2CC2)n1 + F[C](F)F | 103.3 |
| C-F | CC(=O)Oc1cc([C](F)F)nc(C2CC2)n1 + fluorine atom ([F]) | 118.2 |
| C-C | CC(=O)Oc1cc(C(F)(F)F)n[c]n1 + [CH]1CC1 | 115.9 |
| C-H | [CH2]C(=O)Oc1cc(C(F)(F)F)nc(C2CC2)n1 + hydrogen atom ([H]) | 98.5 |
| C-H | CC(=O)Oc1[c]c(C(F)(F)F)nc(C2CC2)n1 + hydrogen atom ([H]) | 116.0 |
| C-H | CC(=O)Oc1cc(C(F)(F)F)nc([C]2CC2)n1 + hydrogen atom ([H]) | 103.5 |
| C-H | CC(=O)Oc1cc(C(F)(F)F)nc(C2[CH]C2)n1 + hydrogen atom ([H]) | 110.8 |

CC(=O)Oc1cc(C2CC2)nc([N+](=O)[O-])n1

| bond | radicals formed | enthalpy of homolysis (kcal/mol) |
| --- | --- | --- |
| C-C | methyl radical ([CH3]) + O=[C]Oc1cc(C2CC2)nc([N+](=O)[O-])n1 | 96.3 |
| C-O | acetyl radical (C[C]=O) + [O]c1cc(C2CC2)nc([N+](=O)[O-])n1 | 87.0 |
| C-O | CC([O])=O + O=[N+]([O-])c1n[c]cc(C2CC2)n1 | 99.8 |
| C-C | CC(=O)Oc1c[c]nc([N+](=O)[O-])n1 + [CH]1CC1 | 116.0 |
| C-H | [CH2]C(=O)Oc1cc(C2CC2)nc([N+](=O)[O-])n1 + hydrogen atom ([H]) | 98.5 |
| C-H | CC(=O)Oc1[c]c(C2CC2)nc([N+](=O)[O-])n1 + hydrogen atom ([H]) | 115.0 |
| C-H | CC(=O)Oc1cc([C]2CC2)nc([N+](=O)[O-])n1 + hydrogen atom ([H]) | 103.0 |
| C-H | CC(=O)Oc1cc(C2[CH]C2)nc([N+](=O)[O-])n1 + hydrogen atom ([H]) | 109.5 |

CC(=O)Oc1cc(CN)nc(N)n1

| bond | radicals formed | enthalpy of homolysis (kcal/mol) |
| --- | --- | --- |
| C-C | methyl radical ([CH3]) + NCc1cc(O[C]=O)nc(N)n1 | 91.6 |
| C-O | acetyl radical (C[C]=O) + NCc1cc([O])nc(N)n1 | 82.8 |
| C-O | CC([O])=O + NCc1c[c]nc(N)n1 | 98.1 |
| C-C | CC(=O)Oc1c[c]nc(N)n1 + [CH2]N | 93.2 |
| C-N | [CH2]c1cc(OC(C)=O)nc(N)n1 + amino radical ([NH2]) | 76.3 |
| C-N | CC(=O)Oc1cc(CN)n[c]n1 + amino radical ([NH2]) | 111.6 |
| C-H | [CH2]C(=O)Oc1cc(CN)nc(N)n1 + hydrogen atom ([H]) | 98.5 |
| C-H | CC(=O)Oc1[c]c(CN)nc(N)n1 + hydrogen atom ([H]) | 115.5 |
| C-H | CC(=O)Oc1cc([CH]N)nc(N)n1 + hydrogen atom ([H]) | 76.4 |
| N-H | CC(=O)Oc1cc(C[NH])nc(N)n1 + hydrogen atom ([H]) | 100.3 |
| N-H | CC(=O)Oc1cc(CN)nc([NH])n1 + hydrogen atom ([H]) | 103.6 |

CC(=O)Oc1cc(Cl)nc(C(N)=O)n1

| bond | radicals formed | enthalpy of homolysis (kcal/mol) |
| --- | --- | --- |
| C-C | methyl radical ([CH3]) + NC(=O)c1nc(Cl)cc(O[C]=O)n1 | 93.5 |
| C-O | acetyl radical (C[C]=O) + NC(=O)c1nc([O])cc(Cl)n1 | 86.7 |
| C-O | CC([O])=O + NC(=O)c1n[c]cc(Cl)n1 | 98.6 |
| C-Cl | CC(=O)Oc1c[c]nc(C(N)=O)n1 + chlorine atom ([Cl]) | 92.9 |
| C-C | CC(=O)Oc1cc(Cl)n[c]n1 + N[C]=O | 97.0 |
| C-N | CC(=O)Oc1cc(Cl)nc([C]=O)n1 + amino radical ([NH2]) | 102.8 |
| C-H | [CH2]C(=O)Oc1cc(Cl)nc(C(N)=O)n1 + hydrogen atom ([H]) | 99.0 |
| C-H | CC(=O)Oc1[c]c(Cl)nc(C(N)=O)n1 + hydrogen atom ([H]) | 115.7 |
| N-H | CC(=O)Oc1cc(Cl)nc(C([NH])=O)n1 + hydrogen atom ([H]) | 116.1 |

CC(=O)Oc1cc(N(C)C)ncn1

| bond | radicals formed | enthalpy of homolysis (kcal/mol) |
| --- | --- | --- |
| C-C | methyl radical ([CH3]) + CN(C)c1cc(O[C]=O)ncn1 | 91.7 |
| C-O | acetyl radical (C[C]=O) + CN(C)c1cc([O])ncn1 | 84.9 |
| C-O | CC([O])=O + CN(C)c1c[c]ncn1 | 98.7 |
| C-N | CC(=O)Oc1c[c]ncn1 + C[N]C | 100.6 |
| C-N | C[N]c1cc(OC(C)=O)ncn1 + methyl radical ([CH3]) | 79.8 |
| C-H | [CH2]C(=O)Oc1cc(N(C)C)ncn1 + hydrogen atom ([H]) | 98.4 |
| C-H | CC(=O)Oc1[c]c(N(C)C)ncn1 + hydrogen atom ([H]) | 111.9 |
| C-H | [CH2]N(C)c1cc(OC(C)=O)ncn1 + hydrogen atom ([H]) | 91.6 |
| C-H | CC(=O)Oc1cc(N(C)C)n[c]n1 + hydrogen atom ([H]) | 108.2 |